Geometry and vibrations (calculated, isolated molecules, Å, at the energy minimum)

**C[Si](C)(C)Nc1nnsc1C(F)(F)F, C6H10F3N3SSi**

24
C[Si](C)(C)Nc1nnsc1C(F)(F)F C6H10F3N3SSi
H -1.279 -2.205 -1.091
N 0.106 0.245 0.466
N -1.872 0.528 -0.764
C 1.040 -0.245 -2.305
H 2.954 -2.124 -0.378
S -3.177 2.248 0.414
H 1.710 0.615 -2.273
N -2.988 1.171 -0.835
C -1.110 2.499 2.302
C -0.301 -2.465 -0.686
F -2.061 2.999 3.094
C -1.094 0.873 0.313
C 2.422 -1.365 0.197
H 0.140 -3.228 -1.330
F -0.289 3.510 1.989
H -0.443 -2.901 0.304
H 0.089 0.075 -2.727
F -0.386 1.634 3.030
C -1.683 1.843 1.103
H 3.065 -0.487 0.257
Si 0.794 -0.967 -0.612
H 2.282 -1.757 1.206
H 0.604 0.492 1.304
H 1.475 -0.988 -2.977

Frequencies (harmonic, cm-1): 18, 34, 54, 78, 128, 133, 142, 156, 159, 179, 182, 212, 219, 232, 291, 307, 340, 418, 431, 443, 524, 564, 612, 628, 636, 681, 683, 704, 713, 737, 746, 776, 778, 801, 856, 872, 874, 888, 1049, 1089, 1169, 1204, 1212, 1290, 1292, 1298, 1316, 1406, 1454, 1456, 1463, 1464, 1467, 1472, 1482, 1601, 3030, 3031, 3032, 3111, 3112, 3114, 3115, 3128, 3129, 3625
Zero-point energy: 436 kJ/mol
Entropy at 298.15 K (vibrations below 60 cm^-1 counted as 60): 540.2 J/(mol K)
Rotational constants (GHz): 0.850, 0.356, 0.286

**C[Si](C)(C)Nc1nnsc1OCC(=O)[C@@H]1C[C@@]23CCNC[C@H]2[C@H]3N1, C15H25N5O2SSi**

49
C[Si](C)(C)Nc1nnsc1OCC(=O)[C@@H]1C[C@@]23CCNC[C@H]2[C@H]3N1 C15H25N5O2SSi
C -3.004 -1.965 -3.281
H -1.267 1.274 -1.700
C 2.048 1.763 -0.935
H -2.939 -3.049 -3.171
N -5.225 -0.219 0.517
H 0.644 -1.128 -1.812
N 2.308 3.052 1.224
H 2.001 -2.163 1.006
H 2.712 1.543 -1.772
C -1.283 -1.028 2.749
H 2.482 1.704 2.836
C -0.068 -1.687 -2.423
Si -1.815 -1.101 -2.143
H 0.509 1.436 1.446
H 4.021 2.439 2.386
H 2.478 3.974 1.598
C -3.335 -1.263 1.656
H -2.798 -1.719 -4.324
H -4.026 -1.661 -3.054
H -1.450 0.020 2.489
H -1.043 -1.078 3.813
C -1.953 0.742 -2.360
C 3.345 0.955 0.976
H 1.272 -0.207 2.950
C -3.194 -1.131 0.289
H 3.703 -0.951 -0.048
H 1.954 3.931 -0.617
H -2.966 1.078 -2.141
H -1.520 -2.187 -0.012
H -1.717 1.023 -3.388
H 4.148 1.266 0.314
C 0.822 0.523 0.944
N -4.271 -0.539 -0.301
C 2.105 0.709 0.144
H 0.218 -1.560 -3.468
O -0.079 -2.625 1.429
S -4.854 -0.633 2.093
C -0.078 -1.554 1.992
H 1.037 1.869 -1.331
H 3.571 3.257 -0.502
N -2.112 -1.508 -0.469
C 2.987 -0.455 0.592
C 1.110 -0.623 1.952
H 0.038 -2.746 -2.180
C 3.085 2.034 1.990
O -2.456 -1.797 2.543
N 2.302 -1.327 1.499
H 0.031 0.232 0.244
C 2.521 3.081 -0.239

Frequencies (harmonic, cm-1): 16, 25, 29, 46, 60, 65, 74, 105, 128, 134, 139, 147, 156, 164, 176, 182, 190, 206, 217, 223, 235, 252, 262, 279, 296, 311, 339, 344, 420, 430, 454, 484, 508, 517, 538, 552, 583, 594, 624, 625, 667, 672, 681, 694, 701, 702, 718, 721, 736, 773, 778, 788, 800, 805, 823, 842, 852, 867, 868, 872, 889, 890, 936, 952, 968, 976, 1017, 1031, 1035, 1046, 1069, 1080, 1091, 1103, 1108, 1132, 1166, 1180, 1202, 1204, 1210, 1228, 1251, 1266, 1272, 1286, 1289, 1291, 1296, 1302, 1306, 1318, 1335, 1342, 1354, 1375, 1391, 1407, 1411, 1439, 1453, 1454, 1461, 1462, 1464, 1466, 1470, 1471, 1480, 1484, 1503, 1506, 1518, 1527, 1605, 1780, 2967, 3009, 3020, 3021, 3027, 3028, 3032, 3038, 3039, 3069, 3083, 3088, 3096, 3102, 3107, 3108, 3108, 3109, 3111, 3121, 3125, 3181, 3486, 3554, 3564
Zero-point energy: 1054 kJ/mol
Entropy at 298.15 K (vibrations below 60 cm^-1 counted as 60): 706.5 J/(mol K)
Rotational constants (GHz): 0.300, 0.141, 0.123

**C[Si](C)(C)OB(O)[C@@H]1CC[C@@H]2CCCC[C@@H]2C1, C13H27BO2Si**

44
C[Si](C)(C)OB(O)[C@@H]1CC[C@@H]2CCCC[C@@H]2C1 C13H27BO2Si
H 1.273 0.389 5.153
H 0.917 2.151 0.539
H 2.560 -0.662 3.288
H 2.288 1.563 4.331
B -1.547 -1.094 -0.553
H 1.092 -0.711 -2.855
C -0.302 -0.211 -0.151
H -3.337 -1.980 -4.410
C 0.879 -1.132 0.205
H -1.400 1.418 0.770
H -2.767 0.948 -3.587
H 0.832 -0.771 3.022
C -1.696 0.753 -3.663
Si -1.322 -1.041 -3.343
O -1.860 -1.445 -1.833
C 0.645 1.550 1.415
H 0.010 0.401 -1.007
H 2.443 0.245 -0.285
H 1.199 3.210 2.660
H -1.185 1.401 -2.949
H 0.828 -1.198 -4.528
C 1.410 0.920 4.210
H -0.942 0.139 1.869
H -0.526 3.105 2.348
H -1.374 1.043 -4.665
H -1.996 -1.906 -5.555
H -0.701 1.162 3.882
C 1.667 -0.069 3.078
H 0.743 -2.398 -3.239
C -0.586 0.732 1.025
C 0.194 1.789 3.907
H 1.119 -1.788 -0.635
C 2.115 -0.324 0.590
H -3.030 -2.137 0.109
H 2.935 -0.994 0.860
O -2.330 -1.580 0.456
H 2.723 1.300 1.843
C 1.846 0.649 1.739
H 0.583 -1.783 1.032
H 0.041 2.518 4.705
C 0.363 2.510 2.573
H -2.046 -3.179 -4.334
C -2.262 -2.126 -4.520
C 0.504 -1.365 -3.499

Frequencies (harmonic, cm-1): 20, 40, 42, 68, 82, 110, 143, 152, 162, 167, 182, 189, 199, 210, 220, 232, 267, 290, 307, 343, 361, 375, 385, 423, 461, 466, 512, 585, 595, 615, 629, 674, 687, 696, 701, 737, 770, 773, 775, 810, 830, 850, 863, 868, 870, 878, 894, 907, 920, 955, 984, 1003, 1008, 1011, 1064, 1079, 1086, 1096, 1107, 1113, 1146, 1159, 1169, 1191, 1230, 1260, 1275, 1291, 1291, 1292, 1296, 1300, 1304, 1326, 1343, 1349, 1363, 1370, 1373, 1379, 1381, 1384, 1392, 1406, 1412, 1422, 1455, 1459, 1460, 1468, 1468, 1477, 1484, 1487, 1488, 1495, 1498, 1506, 1511, 2985, 2990, 2994, 3010, 3014, 3015, 3022, 3025, 3027, 3028, 3029, 3030, 3031, 3054, 3059, 3065, 3070, 3073, 3075, 3084, 3108, 3110, 3114, 3115, 3118, 3119, 3852
Zero-point energy: 1025 kJ/mol
Entropy at 298.15 K (vibrations below 60 cm^-1 counted as 60): 597.9 J/(mol K)
Rotational constants (GHz): 0.919, 0.196, 0.191